## Deprotonation enthalpies (computed, gas phase, 298.15 K, ±0.02 eV)

### O=C(O)c1ncccc1S

ion formed	atom	deprotonation enthalpy (eV)
O=C(O)c1ncccc1[S-]	S	14.483

### CSc1cc(Cl)n[nH]1

ion formed	atom	deprotonation enthalpy (eV)
CSc1cc(Cl)n[n-]1	N	14.758

### CS(=O)(=O)c1ccc(C=O)o1

ion formed	atom	deprotonation enthalpy (eV)
[CH2-]S(=O)(=O)c1ccc(C=O)o1	C	15.242

### C=CCCc1cccc(C(N)=O)c1

ion formed	atom	deprotonation enthalpy (eV)
C=CCCc1cccc(C([NH-])=O)c1	N	15.328